Relaxed molecules, computed positions (Å). Atoms in the order of the SMILES, hydrogens last

N1: at (0.350, 2.107, 2.296)
C2: at (-0.331, 1.344, 1.403)
O3: at (-1.296, 0.676, 1.724)
C4: at (0.172, 1.425, -0.025)
C5: at (-0.293, 0.242, -0.860)
C6: at (0.220, -1.107, -0.382)
Si7: at (-0.363, -2.561, -1.420)
Br8: at (2.190, -1.163, -0.434)
H9: at (0.078, 2.066, 3.261)
H10: at (1.209, 2.558, 2.049)
H11: at (1.260, 1.497, -0.035)
H12: at (-0.215, 2.352, -0.453)
H13: at (-0.003, 0.399, -1.900)
H14: at (-1.384, 0.196, -0.820)
H15: at (-0.026, -1.252, 0.668)
H16: at (-1.841, -2.581, -1.417)
H17: at (0.155, -3.818, -0.858)
H18: at (0.121, -2.376, -2.800)

Bonds of each atom but hydrogen, with their lengths:
N1: C2 1.358, H9 1.003, H10 1.001
C2: N1 1.358, O3 1.217, C4 1.516
O3: C2 1.217
C4: C2 1.516, C5 1.521, H11 1.090, H12 1.092
C5: C4 1.521, C6 1.520, H13 1.091, H14 1.093
C6: C5 1.520, Si7 1.879, Br8 1.971, H15 1.088
Si7: C6 1.879, H16 1.478, H17 1.471, H18 1.474
Br8: C6 1.971

Double bond: C2=O3

SMILES: NC(=O)CC[C@@H]([SiH3])Br


C1: at (-0.001, 0.413, 3.113)
O2: at (0.171, -0.031, 1.786)
C3: at (0.020, 1.033, 0.877)
C4: at (0.219, 0.543, -0.530)
N5: at (0.319, 1.357, -1.509)
O6: at (0.202, 2.693, -1.062)
C7: at (0.258, -0.931, -0.825)
C8: at (0.791, -1.239, -2.216)
C9: at (-1.142, -1.523, -0.636)
H10: at (0.737, 1.179, 3.369)
H11: at (0.133, -0.447, 3.762)
H12: at (-1.002, 0.828, 3.264)
H13: at (0.746, 1.827, 1.085)
H14: at (-0.977, 1.485, 0.968)
H15: at (0.314, 3.184, -1.879)
H16: at (0.914, -1.383, -0.078)
H17: at (0.143, -0.819, -2.984)
H18: at (1.787, -0.826, -2.361)
H19: at (0.837, -2.319, -2.356)
H20: at (-1.116, -2.601, -0.792)
H21: at (-1.831, -1.091, -1.363)
H22: at (-1.521, -1.333, 0.365)

Bonds of each atom but hydrogen, with their lengths:
C1: O2 1.410, H10 1.094, H11 1.086, H12 1.094
O2: C1 1.410, C3 1.408
C3: O2 1.408, C4 1.503, H13 1.096, H14 1.098
C4: C3 1.503, N5 1.277, C7 1.504
N5: C4 1.277, O6 1.414
O6: N5 1.414, H15 0.960
C7: C4 1.504, C8 1.521, C9 1.532, H16 1.092
C8: C7 1.521, H17 1.089, H18 1.088, H19 1.090
C9: C7 1.532, H20 1.090, H21 1.091, H22 1.087

Double bond: C4=N5

SMILES: COC/C(=N\O)C(C)C


C1: at (-1.553, 2.180, 1.627)
S2: at (-1.830, 2.031, -0.147)
C3: at (-0.286, 1.233, -0.636)
C4: at (-0.237, -0.226, -0.205)
O5: at (-1.343, -0.946, -0.695)
C6: at (1.014, -0.896, -0.753)
O7: at (2.111, -0.162, -0.262)
C8: at (1.140, -2.354, -0.320)
F9: at (2.392, -2.783, -0.581)
F10: at (0.938, -2.518, 0.987)
F11: at (0.310, -3.154, -0.976)
H12: at (-0.653, 2.759, 1.820)
H13: at (-2.411, 2.710, 2.033)
H14: at (-1.481, 1.209, 2.108)
H15: at (0.558, 1.788, -0.233)
H16: at (-0.258, 1.293, -1.725)
H17: at (-0.186, -0.281, 0.888)
H18: at (-2.118, -0.392, -0.536)
H19: at (0.972, -0.900, -1.847)
H20: at (2.920, -0.594, -0.549)

Bonds of each atom but hydrogen, with their lengths:
C1: S2 1.802, H12 1.087, H13 1.087, H14 1.086
S2: C1 1.802, C3 1.806
C3: S2 1.806, C4 1.522, H15 1.088, H16 1.091
C4: C3 1.522, O5 1.408, C6 1.521, H17 1.096
O5: C4 1.408, H18 0.966
C6: C4 1.521, O7 1.408, C8 1.526, H19 1.095
O7: C6 1.408, H20 0.961
C8: C6 1.526, F9 1.349, F10 1.333, F11 1.326
F9: C8 1.349
F10: C8 1.333
F11: C8 1.326

SMILES: CSC[C@@H](O)[C@@H](O)C(F)(F)F


C1: at (1.272, -1.042, -3.845)
C2: at (1.097, -0.283, -2.922)
C3: at (0.896, 0.636, -1.858)
C4: at (0.546, 0.270, -0.612)
C5: at (0.349, 1.280, 0.419)
N6: at (-0.039, 1.080, 1.618)
C7: at (-0.266, -0.226, 2.092)
C8: at (-1.712, -0.512, 2.389)
O9: at (0.637, -0.998, 2.311)
H10: at (1.425, -1.720, -4.648)
H11: at (1.038, 1.686, -2.085)
H12: at (0.414, -0.773, -0.358)
H13: at (0.541, 2.310, 0.126)
H14: at (-2.303, -0.403, 1.480)
H15: at (-1.808, -1.519, 2.782)
H16: at (-2.086, 0.213, 3.109)

Bonds of each atom but hydrogen, with their lengths:
C1: C2 1.208, H10 1.062
C2: C1 1.208, C3 1.420
C3: C2 1.420, C4 1.345, H11 1.084
C4: C3 1.345, C5 1.457, H12 1.082
C5: C4 1.457, N6 1.276, H13 1.088
N6: C5 1.276, C7 1.408
C7: N6 1.408, C8 1.504, O9 1.208
C8: C7 1.504, H14 1.090, H15 1.085, H16 1.088
O9: C7 1.208

Double bonds: C3=C4, C5=N6, C7=O9
Triple bond: C1#C2

SMILES: C#C/C=C/C=N\C(C)=O